## Deprotonation enthalpies of CC(=O)Oc1cccc2cc(C3CC3)[nH]c12 (computed, gas phase, 298.15 K, machine-learned potential, ±3 kJ/mol)

| ion formed | atom | deprotonation enthalpy (kJ/mol) |
| --- | --- | --- |
| CC(=O)Oc1cccc2cc(C3CC3)[n-]c12 | N | 1425.4 |
| [CH2-]C(=O)Oc1cccc2cc(C3CC3)[nH]c12 | C | 1483.9 |